## Computed bond strengths (gas phase, 298.15 K, from a machine-learned potential, ±0.5 kcal/mol)

### COC(=O)CCP(C)(C)=O

bond  radicals formed                               bond dissociation enthalpy (kcal/mol)
C-P   [CH2]CC(=O)OC + C[P](C)=O                     85.5
C-P   COC(=O)CC[P](C)=O + [CH3] (methyl radical)    86.2
C-C   [CH2]C(=O)OC + [CH2]P(C)(C)=O                 86.7
C-O   [CH3] (methyl radical) + CP(C)(=O)CCC([O])=O  88.5
C-H   COC(=O)[CH]CP(C)(C)=O + [H] (hydrogen atom)   92.3
C-C   CO[C]=O + [CH2]CP(C)(C)=O                     93.5
C-H   COC(=O)C[CH]P(C)(C)=O + [H] (hydrogen atom)   99.2
C-H   [CH2]OC(=O)CCP(C)(C)=O + [H] (hydrogen atom)  99.6
C-O   C[O] (methoxy radical) + CP(C)(=O)CC[C]=O     100.8
C-H   [CH2]P(C)(=O)CCC(=O)OC + [H] (hydrogen atom)  102.7

### CC(=O)Nc1ccccc1S

bond  radicals formed                              bond dissociation enthalpy (kcal/mol)
S-H   CC(=O)Nc1ccccc1[S] + [H] (hydrogen atom)     76.3
C-N   C[C]=O (acetyl radical) + [NH]c1ccccc1S      79.9
C-C   [CH3] (methyl radical) + O=[C]Nc1ccccc1S     88.3
C-S   CC(=O)Nc1[c]cccc1 + [SH] (sulfanyl radical)  89.4
N-H   CC(=O)[N]c1ccccc1S + [H] (hydrogen atom)     95.6
C-H   [CH2]C(=O)Nc1ccccc1S + [H] (hydrogen atom)   97.8
C-N   CC([NH])=O + Sc1[c]cccc1                     111.3
C-H   CC(=O)Nc1c[c]ccc1S + [H] (hydrogen atom)     112.7
C-H   CC(=O)Nc1[c]cccc1S + [H] (hydrogen atom)     113.0
C-H   CC(=O)Nc1ccc[c]c1S + [H] (hydrogen atom)     113.2
C-H   CC(=O)Nc1cc[c]cc1S + [H] (hydrogen atom)     113.4